# Vibrations of C=C/C=C(\CCl)C(=O)CC(=O)O, C8H9ClO3 (computed, isolated molecules, harmonic)

Vibrational wavenumbers, cm⁻¹: 28, 36, 41, 66, 91, 128, 142, 198, 233, 302, 374, 388, 418, 439, 500, 529, 598, 630, 650, 684, 742, 771, 818, 909, 925, 941, 955, 964, 999, 1017, 1053, 1136, 1193, 1208, 1239, 1289, 1301, 1310, 1331, 1388, 1401, 1463, 1473, 1492, 1635, 1683, 1728, 1812, 3090, 3116, 3151, 3154, 3173, 3182, 3189, 3250, 3770
Zero-point energy: 417 kJ/mol
Entropy at 298.15 K (vibrations below 60 cm^-1 counted as 60): 477.5 J/(mol K)
Rotational constants (GHz): 0.849, 0.635, 0.464